**Computed bond strengths (isolated molecules, 298.15 K, machine-learned potential, ±2 kJ/mol)**

CP(C)(=O)CC=CCc1ccccc1

| bond | radicals formed | bond dissociation enthalpy (kJ/mol) |
| --- | --- | --- |
| C-P | C[P](C)=O + [CH2]C=CCc1ccccc1 | 302.7 |
| C-H | CP(C)(=O)CC=C[CH]c1ccccc1 + [H] | 329.6 |
| C-H | CP(C)(=O)[CH]C=CCc1ccccc1 + [H] | 362.8 |
| C-P | [CH3] + C[P](=O)CC=CCc1ccccc1 | 364.4 |
| C-C | [CH2]C=CCP(C)(C)=O + [c]1ccccc1 | 370.8 |
| C-C | [CH]=CCP(C)(C)=O + [CH2]c1ccccc1 | 376.6 |
| C-H | [CH2]P(C)(=O)CC=CCc1ccccc1 + [H] | 430.5 |
| C-C | [CH2]P(C)(C)=O + [CH]=CCc1ccccc1 | 431.8 |
| C-H | CP(C)(=O)C[C]=CCc1ccccc1 + [H] | 452.0 |
| C-H | CP(C)(=O)CC=[C]Cc1ccccc1 + [H] | 455.9 |
| C-H | CP(C)(=O)CC=CCc1[c]cccc1 + [H] | 470.4 |
| C-H | CP(C)(=O)CC=CCc1c[c]ccc1 + [H] | 471.0 |
| C-H | CP(C)(=O)CC=CCc1cc[c]cc1 + [H] | 472.1 |

Cc1cc(S)[nH]n1

| bond | radicals formed | bond dissociation enthalpy (kJ/mol) |
| --- | --- | --- |
| S-H | Cc1cc([S])[nH]n1 + [H] | 316.8 |
| C-H | [CH2]c1cc(S)[nH]n1 + [H] | 385.8 |
| C-S | Cc1c[c][nH]n1 + [SH] | 393.5 |
| N-H | CC1=N[N]C(S)=C1 + [H] | 405.7 |
| C-C | [CH3] + Sc1c[c]n[nH]1 | 457.4 |
| C-H | Cc1[c]c(S)[nH]n1 + [H] | 505.2 |